# Reaction enthalpies from bond strengths (calculated, gas phase, 298.15 K, bond dissociation enthalpies in kJ/mol, from a machine-learned potential, ±2 kJ/mol)

CC(=O)C1CC(CN)OC1=O + ammonia (N) → NCC1CC(N)C(=O)O1 + acetaldehyde (CC=O)
Broken: C-C in CC(=O)C1CC(CN)OC1=O 327, N-H in ammonia (N) 449
Formed: C-N in NCC1CC(N)C(=O)O1 340, C-H in acetaldehyde (CC=O) 373
ΔH = 776 - 713 = 63 kJ/mol